# Tautomers (calculated, gas phase, 298.15 K, ±0.018 eV)

tautomer A: tautomer B; ΔH (A to B) (eV); ΔG (A to B) (eV); B at equilibrium (%)
CC(C)C1=COC(=N)C1: CC(C)c1coc(N)c1; -0.125; -0.144; >99